Calculated positions (Å), relaxed positions (Å), forces (eV/Å, ±0.009) and work on the way back, half of force times distance (eV), distorted molecules. Atoms in the order of the SMILES, hydrogens last

O=C(/C=C\CCl)OO

atom x y z x0 y0 z0 Fx Fy Fz work
O1 -1.362 0.515 -0.940 -1.252 0.633 -0.796 2.722 1.006 2.900 0.418
C2 -0.636 -0.508 -0.806 -0.710 -0.450 -0.818 -6.513 3.867 -3.527 0.374
C3 0.503 -0.834 -0.060 0.518 -0.886 -0.141 -5.177 -8.298 -7.353 0.475
C4 1.187 -0.063 0.533 1.205 -0.146 0.735 8.867 5.099 9.843 0.862
C5 0.932 1.303 0.963 0.880 1.233 1.196 -6.929 -10.906 2.456 0.848
Cl6 1.063 1.207 3.043 0.986 1.287 2.982 -0.375 -0.253 -1.578 0.052
O7 -1.168 -1.412 -1.614 -1.210 -1.477 -1.536 4.825 -4.981 1.428 0.116
O8 -2.326 -1.127 -2.157 -2.406 -1.079 -2.217 -2.650 -1.495 -2.384 0.142
H9 0.883 -1.796 -0.370 0.857 -1.881 -0.389 -0.150 -0.509 0.632 0.018
H10 1.989 -0.589 1.252 2.098 -0.579 1.170 -0.961 1.435 -2.204 0.045
H11 1.668 1.728 1.042 1.616 1.943 0.825 12.886 9.638 0.050 0.696
H12 -0.004 1.459 0.908 -0.112 1.551 0.908 -6.166 2.973 -0.990 0.470
H13 -2.481 -0.257 -1.854 -2.474 -0.148 -1.917 -0.378 2.424 0.724 0.108

Sum of the work: 4.624 eV. Energy above the relaxed shape: 5.304 eV

C=C[C@@H](Cc1ccccc1)OC(C)=O

atom x y z x0 y0 z0 Fx Fy Fz work
C1 2.107 1.044 2.121 2.088 1.036 2.140 0.460 -1.086 0.035 0.000
C2 0.978 0.852 1.484 0.966 0.859 1.448 -0.936 0.176 -1.168 0.027
C3 0.615 -0.333 0.670 0.609 -0.365 0.669 -0.021 -1.884 0.328 0.030
C4 0.380 -0.083 -0.808 0.368 -0.060 -0.813 -0.285 0.882 -0.222 0.012
C5 -0.874 0.735 -1.009 -0.890 0.739 -1.017 -1.051 -0.962 0.316 0.005
C6 -0.872 2.098 -1.255 -0.849 2.108 -1.277 0.457 -0.743 -0.134 0.003
C7 -1.987 2.843 -1.431 -2.025 2.837 -1.429 -2.863 -0.435 0.213 0.056
C8 -3.254 2.216 -1.323 -3.256 2.203 -1.322 0.928 -0.579 0.051 0.003
C9 -3.312 0.836 -1.082 -3.307 0.836 -1.065 0.772 0.395 0.388 0.005
C10 -2.121 0.099 -0.881 -2.131 0.111 -0.914 -0.265 1.774 -0.786 0.025
O11 1.666 -1.340 0.796 1.682 -1.313 0.792 0.393 0.987 0.263 0.016
C12 1.339 -2.636 0.625 1.347 -2.604 0.613 2.618 1.936 0.386 0.039
C13 2.560 -3.476 0.746 2.549 -3.489 0.757 -0.892 -1.816 0.710 0.021
O14 0.252 -2.980 0.386 0.229 -2.980 0.368 -3.320 -1.535 -0.675 0.044
H15 2.850 0.269 2.171 2.846 0.269 2.192 0.198 -0.053 -0.026 -0.001
H16 2.262 1.934 2.639 2.265 1.961 2.671 0.356 1.271 0.772 0.030
H17 0.232 1.635 1.420 0.220 1.644 1.409 -0.005 0.071 0.170 -0.001
H18 -0.297 -0.794 1.072 -0.294 -0.819 1.079 0.081 0.128 0.002 -0.001
H19 1.210 0.490 -1.194 1.235 0.471 -1.207 0.450 0.019 -0.195 0.007
H20 0.316 -1.030 -1.350 0.280 -1.013 -1.335 -0.051 0.124 0.234 0.004
H21 0.029 2.591 -1.382 0.109 2.606 -1.361 1.899 0.753 -0.082 0.081
H22 -1.969 3.890 -1.631 -1.977 3.898 -1.633 0.297 0.509 -0.097 0.001
H23 -4.167 2.773 -1.416 -4.170 2.768 -1.440 -0.158 0.200 -0.120 0.001
H24 -4.277 0.364 -0.984 -4.262 0.335 -0.985 -0.036 -0.171 -0.048 0.002
H25 -2.155 -0.939 -0.717 -2.171 -0.953 -0.718 -0.103 -1.148 0.276 0.009
H26 3.012 -3.337 1.720 3.006 -3.333 1.732 0.034 0.073 0.166 0.001
H27 2.225 -4.541 0.655 2.249 -4.524 0.643 0.554 0.938 -0.042 0.015
H28 3.287 -3.220 0.016 3.285 -3.227 0.000 0.488 0.174 -0.713 0.005

Sum of the work: 0.439 eV. Energy above the relaxed shape: 0.433 eV

C=CC/C=C/S[C@@H](C#N)C=C

atom x y z x0 y0 z0 Fx Fy Fz work
C1 -2.047 2.591 1.115 -2.105 2.505 1.061 -1.817 -5.471 -8.198 0.509
C2 -1.559 1.968 -0.093 -1.404 2.069 0.017 8.743 10.531 14.424 2.003
C3 -1.890 1.216 -1.040 -1.984 1.289 -1.121 -7.942 -0.304 -11.323 0.821
C4 -1.355 -0.026 -1.271 -1.422 -0.097 -1.268 1.159 -5.906 0.762 0.172
C5 -0.770 -0.725 -0.220 -0.693 -0.716 -0.335 -7.086 -9.427 -15.618 0.583
S6 -0.272 -2.353 -0.528 -0.194 -2.385 -0.541 0.820 -0.081 0.404 0.031
C7 1.631 -2.139 -0.318 1.608 -2.207 -0.253 -4.872 -9.839 5.273 0.562
C8 2.162 -1.494 -1.241 2.192 -1.317 -1.253 8.162 12.652 -13.281 1.322
N9 2.695 -0.609 -1.971 2.639 -0.579 -2.024 -3.410 -5.911 4.460 -0.111
C10 1.931 -1.734 0.981 1.900 -1.773 1.154 -0.233 1.163 11.225 0.952
C11 2.550 -0.618 1.604 2.504 -0.636 1.492 -2.418 -5.735 -18.703 1.155
H12 -3.053 2.333 1.119 -3.167 2.308 1.145 -2.166 0.298 1.234 0.136
H13 -1.592 3.134 1.793 -1.641 3.071 1.855 2.490 2.434 2.798 -0.051
H14 -0.376 2.213 0.004 -0.340 2.276 -0.037 -2.075 -0.748 -0.897 -0.043
H15 -3.062 1.284 -1.095 -3.069 1.228 -1.013 1.329 -1.034 -0.057 0.022
H16 -1.739 1.839 -2.091 -1.801 1.822 -2.059 -0.031 -1.111 1.982 0.042
H17 -1.580 -0.562 -2.209 -1.643 -0.619 -2.191 0.075 0.425 0.576 -0.009
H18 -0.438 -0.201 0.338 -0.439 -0.239 0.603 7.194 10.650 13.876 1.633
H19 1.959 -3.302 -0.425 1.991 -3.215 -0.421 -0.790 2.232 0.282 0.085
H20 1.396 -2.464 2.001 1.547 -2.462 1.910 1.395 1.728 -3.606 0.271
H21 3.041 -0.062 0.698 2.856 0.063 0.745 -0.653 -0.152 2.009 0.098
H22 2.734 -0.313 2.407 2.665 -0.389 2.530 2.127 3.606 12.378 0.551

Sum of the work: 10.732 eV. Energy above the relaxed shape: 10.319 eV

OBC[C@@H]1CO1

atom x y z x0 y0 z0 Fx Fy Fz work
O1 -1.154 1.762 0.007 -1.167 1.745 0.014 -1.441 1.488 0.066 -0.003
B2 -1.043 0.881 1.019 -1.032 0.843 1.017 0.708 -0.768 -0.350 0.019
C3 0.086 -0.214 0.883 0.103 -0.233 0.917 0.642 -0.076 1.037 0.024
C4 0.922 -0.191 -0.371 0.919 -0.189 -0.337 -0.751 0.546 1.499 0.027
C5 0.617 -1.030 -1.488 0.610 -1.037 -1.484 -1.568 -0.687 -1.533 0.005
O6 1.685 -1.341 -0.640 1.718 -1.342 -0.630 1.112 -0.729 0.216 0.020
H7 -1.888 2.414 0.163 -1.880 2.367 0.163 1.231 -1.021 -0.310 0.029
H8 -1.758 0.924 1.952 -1.774 0.888 1.954 -0.297 0.079 0.361 0.001
H9 -0.306 -1.227 0.995 -0.337 -1.229 1.031 -0.289 0.009 -0.005 0.004
H10 0.742 -0.130 1.810 0.755 -0.117 1.790 -0.487 0.079 -1.007 0.007
H11 1.435 0.717 -0.552 1.430 0.746 -0.542 0.489 0.823 -0.270 0.009
H12 -0.252 -1.721 -1.399 -0.221 -1.729 -1.413 0.691 0.587 -0.215 0.010
H13 0.861 -0.690 -2.507 0.877 -0.717 -2.483 -0.038 -0.330 0.511 0.010

Sum of the work: 0.163 eV. Energy above the relaxed shape: 0.164 eV

C=CC[C@@H]1CCC=C[C@H]1C=C

atom x y z x0 y0 z0 Fx Fy Fz work
C1 1.957 -2.064 -2.435 1.960 -1.998 -2.451 0.868 0.797 -2.678 0.049
C2 0.839 -1.489 -2.083 0.782 -1.486 -2.098 -3.380 1.142 0.762 0.092
C3 0.278 -1.395 -0.644 0.276 -1.380 -0.695 0.559 0.889 -2.493 0.070
C4 0.029 0.069 -0.263 0.011 0.066 -0.266 -1.774 -0.190 1.383 0.014
C5 1.287 0.939 -0.178 1.298 0.878 -0.189 1.647 -3.494 0.114 0.115
C6 1.068 2.348 0.128 1.006 2.348 0.077 -4.022 -0.076 -2.915 0.199
C7 0.030 2.442 1.152 0.025 2.511 1.199 0.245 3.066 2.462 0.163
C8 -0.731 1.505 1.665 -0.723 1.507 1.661 -1.379 -1.860 0.251 -0.008
C9 -0.813 0.094 1.086 -0.726 0.113 1.081 1.776 0.422 0.503 0.080
C10 -2.264 -0.348 0.923 -2.143 -0.367 0.943 7.168 0.836 1.837 0.444
C11 -2.671 -1.370 1.516 -2.652 -1.430 1.562 1.285 -5.106 4.265 0.263
H12 2.295 -2.004 -3.509 2.268 -2.043 -3.485 -0.332 -0.398 1.378 0.029
H13 2.637 -2.346 -1.691 2.645 -2.388 -1.709 0.943 -0.774 0.782 0.013
H14 0.086 -1.038 -2.795 0.124 -1.102 -2.873 1.218 -0.637 0.349 0.030
H15 -0.621 -2.001 -0.636 -0.653 -1.947 -0.603 -0.331 0.153 0.273 0.014
H16 0.996 -1.844 -0.025 0.998 -1.831 -0.009 0.927 -0.566 1.291 0.008
H17 -0.675 0.517 -0.966 -0.641 0.535 -1.015 0.127 0.047 -0.522 0.015
H18 1.840 0.706 -1.122 1.871 0.762 -1.110 -0.060 0.582 0.786 0.020
H19 1.886 0.500 0.689 1.913 0.477 0.624 -0.382 0.325 -1.057 0.025
H20 0.519 2.806 -0.767 0.610 2.820 -0.827 1.063 -0.205 0.606 0.029
H21 1.914 2.903 0.288 1.927 2.883 0.315 1.974 1.261 0.665 0.009
H22 -0.056 3.441 1.653 -0.064 3.489 1.656 0.118 -0.799 -0.483 -0.020
H23 -1.400 1.655 2.535 -1.395 1.680 2.494 0.464 0.357 -0.686 0.020
H24 -0.245 -0.550 1.838 -0.213 -0.560 1.779 -0.987 0.294 -0.856 0.008
H25 -2.744 0.155 0.276 -2.776 0.225 0.288 -3.826 3.606 -4.426 0.161
H26 -3.601 -1.761 1.419 -3.683 -1.723 1.425 -2.777 -0.977 -0.335 0.094
H27 -1.989 -1.994 2.220 -2.045 -2.036 2.223 -1.134 1.305 -1.261 0.002

Sum of the work: 1.939 eV. Energy above the relaxed shape: 1.901 eV